Electron affinities of radicals, computed (gas phase, 298.15 K, from a machine-learned potential, ±0.4 kcal/mol)

| radical | anion | electron affinity (kcal/mol) |
| --- | --- | --- |
| [CH2]C(=O)C=CCC=O | [CH2-]C(=O)C=CCC=O | 54.2 |
| CC(=O)C=C[CH]C=O | CC(=O)C=C[CH-]C=O | 61.9 |
| [NH]C(=O)C1CCC1 | [NH-]C(=O)C1CCC1 | 65.8 |
| NC(=O)[C]1CCC1 | NC(=O)[C-]1CCC1 | 29.3 |